**Computed electron affinities of radicals (gas phase, 298.15 K, ±0.5 kcal/mol)**

radical,anion,electron affinity (kcal/mol)
[CH2]C(=O)OCN=C[SiH3],[CH2-]C(=O)OCN=C[SiH3],53.1